**Calculated conformers (isolated molecules, atoms numbered as in the SMILES, hydrogens last, ±0.4 kJ/mol)**

CC(C)(C)c1ccc(-c2ccc(Cl)cc2)o1

conformer: shape, ΔE (kJ/mol)
1: C1-C2-C5-C6 0°; C7-C8-C9-C10 -180°, 0.00
2: C1-C2-C5-C6 -122°; C7-C8-C9-C10 -11°, 0.29

COc1cc([N+](=O)[O-])c(C(C)(C)C)o1

1: C1-O2-C3-C4 0°; C4-C5-N6-O7 -180°; C5-C9-C10-C11 61°, 0.00
2: C1-O2-C3-C4 167°; C4-C5-N6-O7 -180°; C5-C9-C10-C11 -61°, 7.79

CSCC(=O)N(C)Cc1ccccc1

1: C1-S2-C3-C4 62°; S2-C3-C4-O5 -101°; C3-C4-N6-C7 -11°; C4-N6-C8-C9 92°; N6-C8-C9-C10 102°, 0.00
2: C1-S2-C3-C4 59°; S2-C3-C4-O5 -98°; C3-C4-N6-C7 177°; C4-N6-C8-C9 89°; N6-C8-C9-C10 -10°, 1.25
3: C1-S2-C3-C4 -58°; S2-C3-C4-O5 102°; C3-C4-N6-C7 -10°; C4-N6-C8-C9 96°; N6-C8-C9-C10 104°, 1.60
4: C1-S2-C3-C4 -59°; S2-C3-C4-O5 106°; C3-C4-N6-C7 -5°; C4-N6-C8-C9 104°; N6-C8-C9-C10 119°, 2.06
5: C1-S2-C3-C4 -59°; S2-C3-C4-O5 99°; C3-C4-N6-C7 -177°; C4-N6-C8-C9 129°; N6-C8-C9-C10 -62°, 4.02

CS(=O)(=O)[C@@H]1CCC[C@H]1C(N)=O

1: C1-S2-C5-C6 -64°; C8-C9-C10-N11 -172°; C9-C10-N11-H24 -175°; hydrogen bond N11-H···O4 2.09 Å, 0.00
2: C1-S2-C5-C6 59°; C8-C9-C10-N11 -173°; C9-C10-N11-H24 -174°; hydrogen bond N11-H···O3 2.06 Å, 5.69
3: C1-S2-C5-C6 -173°; C8-C9-C10-N11 -74°; C9-C10-N11-H24 172°, 12.18

CO[C@@]1(C(C)=O)CC[C@@H](S)C[C@@H]2OCSC[C@@H]21

1: C1-O2-C3-C4 -65°; O2-C3-C4-C5 -45°; C8-C9-S10-H29 -47°; C11 on C12 axial; C3 on C17 equatorial, 0.00
2: C1-O2-C3-C4 -62°; O2-C3-C4-C5 -44°; C8-C9-S10-H29 61°, 5.29
3: C1-O2-C3-C4 -61°; O2-C3-C4-C5 142°; C8-C9-S10-H29 62°; C11 on C12 equatorial; C3 on C17 axial, 8.65
4: C1-O2-C3-C4 60°; O2-C3-C4-C5 56°; C8-C9-S10-H29 50°; C11 on C12 axial; C3 on C17 equatorial, 10.52
5: C1-O2-C3-C4 71°; O2-C3-C4-C5 36°; C8-C9-S10-H29 -64°, 16.33

CO[C@@]1(C(C)=O)CC[C@@H](S)C[C@H]2OCSC[C@H]21

1: C1-O2-C3-C4 -59°; O2-C3-C4-C5 -45°; C8-C9-S10-H29 -178°, 0.00
2: C1-O2-C3-C4 -58°; O2-C3-C4-C5 162°; C8-C9-S10-H29 -178°, 0.22
3: C1-O2-C3-C4 55°; O2-C3-C4-C5 57°; C8-C9-S10-H29 167°, 2.09
4: C1-O2-C3-C4 -69°; O2-C3-C4-C5 -15°; C8-C9-S10-H29 177°, 3.57
5: C1-O2-C3-C4 -69°; O2-C3-C4-C5 -15°; C8-C9-S10-H29 67°, 3.58